## Conformers of OB(O)[C@@H]1C[C@H]1C(F)F, computed (isolated molecules, atoms numbered as in the SMILES, hydrogens last, ±0.004 eV)

conformer: shape | energy above the lowest (eV)
1: H10-O1-B2-O3 179°; O1-B2-O3-H11 -1°; O1-B2-C4-C5 -148°; C5-C6-C7-F8 152° | 0.000
2: H10-O1-B2-O3 1°; O1-B2-O3-H11 -180°; O1-B2-C4-C5 38°; C5-C6-C7-F8 33° | 0.016
3: H10-O1-B2-O3 0°; O1-B2-O3-H11 0°; O1-B2-C4-C5 -146°; C5-C6-C7-F8 -89° | 0.119
4: H10-O1-B2-O3 0°; O1-B2-O3-H11 1°; O1-B2-C4-C5 35°; C5-C6-C7-F8 152° | 0.128